**Bond dissociation enthalpies, calculated (gas phase, 298.15 K, from a machine-learned potential, ±0.5 kcal/mol)**

CC(=O)OCNS(=O)(=O)c1cccc(CN)c1:

bond: radicals formed; bond dissociation enthalpy (kcal/mol)
- C-C: [CH3] (methyl radical) + NCc1cccc(S(=O)(=O)NCO[C]=O)c1; 96.5
- C-O: C[C]=O (acetyl radical) + NCc1cccc(S(=O)(=O)NC[O])c1; 103.7
- C-O: CC([O])=O + [CH2]NS(=O)(=O)c1cccc(CN)c1; 89.6
- C-N: [CH2]OC(C)=O + [NH]S(=O)(=O)c1cccc(CN)c1; 94.8
- N-S: CC(=O)OC[NH] + NCc1cccc([S](=O)=O)c1; 77.7
- C-S: CC(=O)OCN[S](=O)=O + NCc1c[c]ccc1; 87.2
- C-C: CC(=O)OCNS(=O)(=O)c1c[c]ccc1 + [CH2]N; 95.9
- C-N: [CH2]c1cccc(S(=O)(=O)NCOC(C)=O)c1 + [NH2] (amino radical); 73.3
- C-H: [CH2]C(=O)OCNS(=O)(=O)c1cccc(CN)c1 + [H] (hydrogen atom); 99.0
- C-H: CC(=O)O[CH]NS(=O)(=O)c1cccc(CN)c1 + [H] (hydrogen atom); 100.3
- N-H: CC(=O)OC[N]S(=O)(=O)c1cccc(CN)c1 + [H] (hydrogen atom); 108.5
- C-H: CC(=O)OCNS(=O)(=O)c1[c]ccc(CN)c1 + [H] (hydrogen atom); 114.7
- C-H: CC(=O)OCNS(=O)(=O)c1c[c]cc(CN)c1 + [H] (hydrogen atom); 113.0
- C-H: CC(=O)OCNS(=O)(=O)c1cc[c]c(CN)c1 + [H] (hydrogen atom); 112.8
- C-H: CC(=O)OCNS(=O)(=O)c1cccc([CH]N)c1 + [H] (hydrogen atom); 82.8
- N-H: CC(=O)OCNS(=O)(=O)c1cccc(C[NH])c1 + [H] (hydrogen atom); 100.9
- C-H: CC(=O)OCNS(=O)(=O)c1[c]c(CN)ccc1 + [H] (hydrogen atom); 113.8

C#CCCc1cccc(N)c1:

- C-C: [C]#C + [CH2]Cc1cccc(N)c1; 125.6
- C-C: C#C[CH2] + [CH2]c1cccc(N)c1; 66.8
- C-C: C#CC[CH2] + Nc1c[c]ccc1; 103.6
- C-N: C#CCCc1c[c]ccc1 + [NH2] (amino radical); 104.1
- C-H: [C]#CCCc1cccc(N)c1 + [H] (hydrogen atom); 133.1
- C-H: C#C[CH]Cc1cccc(N)c1 + [H] (hydrogen atom); 89.5
- C-H: C#CC[CH]c1cccc(N)c1 + [H] (hydrogen atom); 89.0
- C-H: C#CCCc1[c]ccc(N)c1 + [H] (hydrogen atom); 113.6
- C-H: C#CCCc1c[c]cc(N)c1 + [H] (hydrogen atom); 112.5
- C-H: C#CCCc1cc[c]c(N)c1 + [H] (hydrogen atom); 113.5
- N-H: C#CCCc1cccc([NH])c1 + [H] (hydrogen atom); 91.0
- C-H: C#CCCc1[c]c(N)ccc1 + [H] (hydrogen atom); 113.2

NCCN(C=O)CC=O:

- C-N: [NH2] (amino radical) + [CH2]CN(C=O)CC=O; 88.2
- C-C: [CH2]N + [CH2]N(C=O)CC=O; 79.2
- C-N: [CH2]CN + O=CC[N]C=O; 97.0
- C-N: NCC[N]CC=O + [CH]=O (formyl radical); 95.5
- C-N: NCC[N]C=O + [CH2]C=O; 86.6
- C-C: [CH2]N(C=O)CCN + [CH]=O (formyl radical); 76.7
- N-H: [NH]CCN(C=O)CC=O + [H] (hydrogen atom); 101.7
- C-H: N[CH]CN(C=O)CC=O + [H] (hydrogen atom); 92.0
- C-H: NC[CH]N(C=O)CC=O + [H] (hydrogen atom); 96.3
- C-H: NCCN([C]=O)CC=O + [H] (hydrogen atom); 96.2
- C-H: NCCN([CH]C=O)C=O + [H] (hydrogen atom); 83.2
- C-H: NCCN(C=O)C[C]=O + [H] (hydrogen atom); 89.9